Bond dissociation enthalpy by substituent (calculated, gas phase, 298.15 K, from a machine-learned potential, ±0.02 eV):

substituent	molecule	product	bond dissociation enthalpy (eV)
fluoro	CC(F)NC(=O)c1ccccc1	CC([NH])F + O=[C]c1ccccc1	4.132
chloro	CC(Cl)NC(=O)c1ccccc1	CC([NH])Cl + O=[C]c1ccccc1	4.149
mercapto	CC(S)NC(=O)c1ccccc1	CC([NH])S + O=[C]c1ccccc1	4.149
H	CCNC(=O)c1ccccc1	CC[NH] + O=[C]c1ccccc1	4.164
hydroxymethyl	CC(CO)NC(=O)c1ccccc1	CC([NH])CO + O=[C]c1ccccc1	4.175
tert-butyl	CC(NC(=O)c1ccccc1)C(C)(C)C	CC([NH])C(C)(C)C + O=[C]c1ccccc1	4.189
acetoxy	CC(=O)OC(C)NC(=O)c1ccccc1	CC(=O)OC(C)[NH] + O=[C]c1ccccc1	4.191
ethynyl	C#CC(C)NC(=O)c1ccccc1	C#CC(C)[NH] + O=[C]c1ccccc1	4.193
vinyl	C=CC(C)NC(=O)c1ccccc1	C=CC(C)[NH] + O=[C]c1ccccc1	4.195
methyl	CC(C)NC(=O)c1ccccc1	CC(C)[NH] + O=[C]c1ccccc1	4.199
cyclopropyl	CC(NC(=O)c1ccccc1)C1CC1	CC([NH])C1CC1 + O=[C]c1ccccc1	4.202
carbamoyl	CC(NC(=O)c1ccccc1)C(N)=O	CC([NH])C(N)=O + O=[C]c1ccccc1	4.205
trifluoromethyl	CC(NC(=O)c1ccccc1)C(F)(F)F	CC([NH])C(F)(F)F + O=[C]c1ccccc1	4.207
acetamido	CC(=O)NC(C)NC(=O)c1ccccc1	CC(=O)NC(C)[NH] + O=[C]c1ccccc1	4.208
dimethylamino	CC(NC(=O)c1ccccc1)N(C)C	CC([NH])N(C)C + O=[C]c1ccccc1	4.215
methoxy	COC(C)NC(=O)c1ccccc1	COC(C)[NH] + O=[C]c1ccccc1	4.216
amino	CC(N)NC(=O)c1ccccc1	CC([NH])N + O=[C]c1ccccc1	4.225
benzyl	CC(Cc1ccccc1)NC(=O)c1ccccc1	CC([NH])Cc1ccccc1 + O=[C]c1ccccc1	4.230
methylsulfonyl	CC(NC(=O)c1ccccc1)S(C)(=O)=O	CC([NH])S(C)(=O)=O + O=[C]c1ccccc1	4.241
hydroxy	CC(O)NC(=O)c1ccccc1	CC([NH])O + O=[C]c1ccccc1	4.269

substituent	molecule	product	bond dissociation enthalpy (eV)
aminomethyl	C=Cc1ccc(CN)cc1	C=Cc1[c]cc(CN)cc1 + [H]	4.856
ethyl	C=Cc1ccc(CC)cc1	C=Cc1[c]cc(CC)cc1 + [H]	4.856
amino	C=Cc1ccc(N)cc1	C=Cc1[c]cc(N)cc1 + [H]	4.858
vinyl	C=Cc1ccc(C=C)cc1	C=Cc1[c]cc(C=C)cc1 + [H]	4.859
H	C=Cc1ccccc1	C=Cc1[c]cccc1 + [H]	4.862
hydroxy	C=Cc1ccc(O)cc1	C=Cc1[c]cc(O)cc1 + [H]	4.866
bromo	C=Cc1ccc(Br)cc1	C=Cc1[c]cc(Br)cc1 + [H]	4.868
carbamoyl	C=Cc1ccc(C(N)=O)cc1	C=Cc1[c]cc(C(N)=O)cc1 + [H]	4.869
acetoxy	C=Cc1ccc(OC(C)=O)cc1	C=Cc1[c]cc(OC(C)=O)cc1 + [H]	4.872
methoxycarbonyl	C=Cc1ccc(C(=O)OC)cc1	C=Cc1[c]cc(C(=O)OC)cc1 + [H]	4.872
fluoro	C=Cc1ccc(F)cc1	C=Cc1[c]cc(F)cc1 + [H]	4.876
carboxy	C=Cc1ccc(C(=O)O)cc1	C=Cc1[c]cc(C(=O)O)cc1 + [H]	4.877
formyl	C=Cc1ccc(C=O)cc1	C=Cc1[c]cc(C=O)cc1 + [H]	4.877
methylsulfonyl	C=Cc1ccc(S(C)(=O)=O)cc1	C=Cc1[c]cc(S(C)(=O)=O)cc1 + [H]	4.881
methylthio	C=Cc1ccc(SC)cc1	C=Cc1[c]cc(SC)cc1 + [H]	4.887
methyl	C=Cc1ccc(C)cc1	C=Cc1[c]cc(C)cc1 + [H]	4.889
hydroxymethyl	C=Cc1ccc(CO)cc1	C=Cc1[c]cc(CO)cc1 + [H]	4.891
phenyl	C=Cc1ccc(-c2ccccc2)cc1	C=Cc1[c]cc(-c2ccccc2)cc1 + [H]	4.893
dimethylphosphoryl	C=Cc1ccc(P(C)(C)=O)cc1	C=Cc1[c]cc(P(C)(C)=O)cc1 + [H]	4.897
ethynyl	C#Cc1ccc(C=C)cc1	C#Cc1c[c]c(C=C)cc1 + [H]	4.905

substituent	molecule	product	bond dissociation enthalpy (eV)
H	CCc1ccc(F)cc1	C[CH]c1ccc(F)cc1 + [H]	3.796
cyclopropyl	Fc1ccc(CCC2CC2)cc1	Fc1ccc([CH]CC2CC2)cc1 + [H]	3.859
cyano	N#CCCc1ccc(F)cc1	N#CC[CH]c1ccc(F)cc1 + [H]	3.884
phenoxy	Fc1ccc(CCOc2ccccc2)cc1	Fc1ccc([CH]COc2ccccc2)cc1 + [H]	3.893
acetoxy	CC(=O)OCCc1ccc(F)cc1	CC(=O)OC[CH]c1ccc(F)cc1 + [H]	3.901
hydroxy	OCCc1ccc(F)cc1	OC[CH]c1ccc(F)cc1 + [H]	3.921